Electron affinities of radicals (calculated, gas phase, 298.15 K, ±0.6 kcal/mol):

{"radical": "COC[N]c1cccc(C(C)=O)c1", "anion": "COC[N-]c1cccc(C(C)=O)c1", "electron_affinity_kcal_per_mol": 50.3}
{"radical": "[CH2]C(=O)c1cccc(NCOC)c1", "anion": "[CH2-]C(=O)c1cccc(NCOC)c1", "electron_affinity_kcal_per_mol": 47.3}
{"radical": "COC[N]c1cccc(C(N)=O)c1", "anion": "COC[N-]c1cccc(C(N)=O)c1", "electron_affinity_kcal_per_mol": 50.7}
{"radical": "COCNc1cccc(C([NH])=O)c1", "anion": "COCNc1cccc(C([NH-])=O)c1", "electron_affinity_kcal_per_mol": 69.5}
{"radical": "COC[N]c1cccc(C2CC2)c1", "anion": "COC[N-]c1cccc(C2CC2)c1", "electron_affinity_kcal_per_mol": 42.4}
{"radical": "COC[N]c1cccc(C=O)c1", "anion": "COC[N-]c1cccc(C=O)c1", "electron_affinity_kcal_per_mol": 52.6}
{"radical": "COC[N]c1cccc(CN)c1", "anion": "COC[N-]c1cccc(CN)c1", "electron_affinity_kcal_per_mol": 45.5}
{"radical": "COCNc1cccc(C[NH])c1", "anion": "COCNc1cccc(C[NH-])c1", "electron_affinity_kcal_per_mol": 24.0}
{"radical": "COC[N]c1cccc(N(C)C)c1", "anion": "COC[N-]c1cccc(N(C)C)c1", "electron_affinity_kcal_per_mol": 42.4}
{"radical": "COC[N]c1cccc(N)c1", "anion": "COC[N-]c1cccc(N)c1", "electron_affinity_kcal_per_mol": 42.1}
{"radical": "COCNc1cccc([NH])c1", "anion": "COCNc1cccc([NH-])c1", "electron_affinity_kcal_per_mol": 38.8}
{"radical": "COC[N]c1cccc(NC(C)=O)c1", "anion": "COC[N-]c1cccc(NC(C)=O)c1", "electron_affinity_kcal_per_mol": 47.4}
{"radical": "COCNc1cccc([N]C(C)=O)c1", "anion": "COCNc1cccc([N-]C(C)=O)c1", "electron_affinity_kcal_per_mol": 61.3}
{"radical": "[CH2]C(=O)Nc1cccc(NCOC)c1", "anion": "[CH2-]C(=O)Nc1cccc(NCOC)c1", "electron_affinity_kcal_per_mol": 45.1}